## Bond dissociation enthalpies (calculated, isolated molecules, 298.15 K, ±0.4 kcal/mol)

### SCSc1nnsn1

| bond | radicals formed | bond dissociation enthalpy (kcal/mol) |
| --- | --- | --- |
| C-S | [SH] (sulfanyl radical) + [CH2]Sc1nnsn1 | 68.0 |
| C-S | [CH2]S + [S]c1nnsn1 | 68.0 |
| C-S | [S]CS + [c]1nnsn1 | 92.3 |
| S-H | [S]CSc1nnsn1 + [H] (hydrogen atom) | 88.0 |
| C-H | S[CH]Sc1nnsn1 + [H] (hydrogen atom) | 91.8 |

### Sc1c[nH]nn1

| bond | radicals formed | bond dissociation enthalpy (kcal/mol) |
| --- | --- | --- |
| C-S | [SH] (sulfanyl radical) + [c]1c[nH]nn1 | 93.6 |
| S-H | [S]c1c[nH]nn1 + [H] (hydrogen atom) | 80.1 |
| C-H | Sc1[c][nH]nn1 + [H] (hydrogen atom) | 122.2 |
| N-H | SC1=C[N]N=N1 + [H] (hydrogen atom) | 97.2 |